# Enthalpies of isomers (calculated, isolated molecules, 298.15 K)

## C4H7NO (±0.7 kJ/mol)

isomer: relative enthalpy (kJ/mol)
- N/C=C\C=C/O: 0
- N/C=C/C=C\O: 14
- N/C=C\C=C\O: 16
- N/C=C/C=C/O: 16

## C7H13NS2 (±1.9 kJ/mol)

- C1CS[C@H]2CNCS[C@@H]2C1: 0
- C1C[C@H]2CSCS[C@@H]2CN1: 14
- C=C[C@H](N/C=C\SC)SC: 141
- C=C[C@H](CN)S/C=C\SC: 143

## C9H9BO3 (±1 kJ/mol)

- O=Cc1cccc(/C=C/B(O)O)c1: 0
- O=Cc1cccc(/C=C\B(O)O)c1: 11

## C21H31NO (±4 kJ/mol)

- CCc1cc(OC[C@H]2CC[C@]34CCC[C@H]3CCC[C@H]4C2)ccn1: 0
- O[C@H](C1CCCCC1)[C@H]1CNC[C@H]2CCCc3ccccc3[C@@H]21: 26
- CC(C)(C)CCc1c(C(C)(C)CN)c(CO)cc2ccccc12: 67
- C[C@H]1CC[C@H]2CCC[C@H]2[C@H]1[C@@H](O)[C@H]1C[C@@H]1NCc1ccccc1: 125

## C10H13N3O (±1 kJ/mol)

- NCCC(=O)/N=C/c1ccc(N)cc1: 0
- NCCC(=O)/N=C\c1ccc(N)cc1: 10

## C13H22N2O6S2 (±4 kJ/mol)

- O=C(N[C@H]1C[C@H](O)O[C@H](S)O1)[C@@H]1CCN[C@]2(O)CSCC[C@@]12O: 0
- COc1coc(CN[C@H]2CC[C@H](S(N)(=O)=O)C[C@@H]2S(C)(=O)=O)c1: 192

## C6H13FNOP (±0.8 kJ/mol)

- CO/C(CP(C)C)=N/CF: 0
- CO/C(CP(C)C)=N\CF: 14

## C10H21NS (±0.9 kJ/mol)

- CS[C@H]1C[C@@H](C)CC[C@@H]1N(C)C: 0
- CS[C@H]1C[C@H](C)CC[C@@H]1N(C)C: 4
- CS[C@H]1C[C@H](C)CC[C@H]1N(C)C: 4
- CS[C@H]1C[C@@H](C)CC[C@H]1N(C)C: 13